Geometry (calculated, gas phase, Å, at the energy minimum):

**N#Cc1cc(/N=N/[C@H]2CC[C@H]3CCCN[C@H]32)ncn1, C13H16N6**

35
C13H16N6
C -0.212 0.735 -2.995
C 0.831 -0.038 -3.785
N -0.200 0.268 -1.614
H 0.003 1.813 -3.069
C -2.283 -0.124 2.827
C 1.095 -0.076 0.428
H -2.069 2.241 5.725
H 0.840 0.296 -4.823
H 3.018 -2.061 -1.142
C -3.354 0.105 3.676
H 1.947 0.301 0.999
H 0.289 -2.022 -0.024
H -0.981 0.643 -1.094
N 0.093 0.418 2.383
H 1.216 1.680 -0.870
N -1.026 1.406 4.160
H 3.131 0.277 -1.230
H 2.525 1.191 -3.331
N -5.586 -1.157 3.245
C 1.046 0.595 -0.941
H -1.207 0.567 -3.406
C 2.044 -1.583 -1.242
H 2.949 -0.480 -3.647
H 1.790 -2.083 0.900
C -2.132 1.555 4.892
C 1.270 -1.568 0.094
N -3.300 0.946 4.716
C 2.209 0.158 -3.161
H -2.337 -0.801 1.990
H 0.555 -1.093 -3.782
C 2.202 -0.107 -1.659
C -4.603 -0.584 3.456
N -0.125 0.139 1.189
C -1.119 0.578 3.130
H 1.484 -2.136 -1.993

Rotational constants (GHz): 0.834, 0.163, 0.151

**N#Cc1cc(/N=N/[C@H]2CC[C@H]3CCCN[C@@H]32)ncn1, C13H16N6**

35
C13H16N6
H -0.247 0.024 4.475
C 2.634 0.035 1.371
N -1.014 -0.018 1.872
N -2.616 -0.504 -5.086
C -0.649 -0.376 -3.723
H -1.206 2.036 2.404
H 3.509 -0.396 1.854
H -4.225 -1.394 -4.176
C 0.276 0.165 1.245
H 1.388 2.072 2.899
C -1.371 -1.020 -2.722
N -2.631 -1.399 -2.874
H -1.754 0.005 1.181
C 1.398 0.028 2.263
H -0.322 1.773 4.666
C -1.228 1.037 2.866
C 2.197 -0.768 0.121
C 0.656 -0.873 0.197
C 1.251 1.081 3.344
C -0.675 0.501 -6.009
H -2.214 0.898 3.308
H 2.490 -0.268 -0.801
C -1.338 -0.149 -4.903
N 0.050 -0.535 -1.084
H 2.883 1.062 1.097
H 2.010 0.966 4.119
C -0.153 0.974 3.944
H 1.289 -0.963 2.720
H 2.635 -1.764 0.106
C -3.191 -1.105 -4.050
H 0.313 -1.859 0.516
N -0.106 1.025 -6.868
H 0.378 -0.078 -3.583
H 0.373 1.162 0.777
N -0.787 -1.375 -1.464

Rotational constants (GHz): 0.832, 0.161, 0.147

**N#Cc1cc(/N=N/[C@H]2CC[C@@H]3CCCN[C@H]32)ncn1, C13H16N6**

35
C13H16N6
N 0.118 -2.449 -3.548
H 3.726 0.401 0.365
H -0.517 -0.583 3.616
N 0.866 -0.503 -0.965
H -1.954 1.473 1.893
H -0.328 -1.750 1.501
C -0.769 -2.483 -4.546
C 0.877 -0.111 1.416
C -2.209 -1.054 -3.564
C -0.186 -1.650 -2.536
C -1.288 1.207 2.717
H -0.522 -3.115 -5.387
H 0.129 1.608 0.437
N -4.455 0.256 -3.596
C 2.183 1.821 1.032
C 0.746 1.401 1.318
H 0.676 1.770 3.427
C -1.097 -0.305 2.722
H -2.062 -0.806 2.784
C -3.462 -0.337 -3.602
H 2.230 -1.448 0.306
C 1.740 -0.478 0.206
H -1.598 -0.292 -1.624
N -0.425 -0.742 1.495
C -1.366 -0.914 -2.474
H 2.752 1.051 -0.941
C 2.720 0.713 0.094
H 1.491 -0.327 2.310
N -1.925 -1.832 -4.617
N 0.751 -1.640 -1.456
H -0.118 3.019 2.475
H -1.777 1.508 3.644
H 2.255 2.811 0.587
H 2.751 1.838 1.964
C 0.045 1.942 2.549

Rotational constants (GHz): 0.622, 0.215, 0.181

**N#Cc1cc(/N=N/c2snnc2Cl)ncc1C(N)=O, C9H4ClN7OS**

23
C9H4ClN7OS
N 2.444 -0.805 -0.611
C 4.685 -1.640 -1.142
H -5.561 0.547 0.468
C 3.828 -0.751 -0.532
H -2.001 -1.158 -1.708
N 6.005 -1.392 -0.928
C -2.212 1.776 1.851
N -2.737 2.434 2.647
N -0.160 -0.627 -0.953
N 1.893 0.120 0.034
N -4.577 0.627 0.649
C -0.172 0.916 0.884
C -1.567 0.945 0.876
C 0.471 0.105 -0.038
C -2.262 0.182 -0.069
O -4.178 -0.503 -1.254
H 0.400 1.501 1.588
N 6.207 -0.357 -0.184
Cl 4.222 -2.959 -2.099
S 4.784 0.387 0.306
C -1.486 -0.575 -0.959
C -3.755 0.081 -0.273
H -4.270 1.148 1.448

Rotational constants (GHz): 0.757, 0.127, 0.109

**N#Cc1cc(NC(=O)Nc2cocn2)cnn1, C9H6N6O2**

23
C9H6N6O2
O 1.919 0.733 1.093
N 0.516 -2.461 5.502
C 1.157 0.703 0.150
H 1.059 -0.618 2.613
C -0.791 1.307 -3.611
C 0.136 -1.091 2.326
C -0.464 -0.866 1.100
C 0.031 -2.260 4.471
C -0.533 -1.975 3.174
O 0.059 2.160 -4.182
C 1.049 2.349 -3.250
N -0.457 0.929 -2.419
H 2.284 1.978 -0.882
H -2.192 -1.422 -0.078
N 0.005 -0.038 0.096
N -1.677 -2.604 2.902
H -0.543 0.031 -0.756
C -1.667 -1.551 0.861
N -2.243 -2.377 1.719
H 1.850 3.012 -3.508
H -1.658 1.011 -4.172
C 0.731 1.594 -2.170
N 1.428 1.458 -0.980

Rotational constants (GHz): 1.333, 0.212, 0.183

**N#Cc1cc(NN)cc(C(=O)O)c1B(O)O, C8H8BN3O4**

24
C8H8BN3O4
N -0.168 -3.300 2.393
C 1.505 -0.264 1.181
C -0.679 -1.080 0.630
H 1.564 -2.337 2.656
H -0.370 3.436 -0.560
C 0.216 0.848 -0.588
O 0.567 1.602 -2.966
H -1.073 -3.092 2.792
C 0.475 -1.184 1.401
O -2.216 1.039 -1.849
B 0.173 1.958 -1.719
C -2.078 -0.068 -1.094
N 3.343 2.371 -0.137
H 2.415 -0.316 1.764
O -0.122 3.263 -1.467
H -0.307 -3.627 1.442
H 0.577 2.354 -3.563
C -0.797 -0.081 -0.336
O -2.917 -0.930 -1.046
C 1.370 0.719 0.208
N 0.613 -2.131 2.405
H -3.051 0.950 -2.324
C 2.466 1.629 0.015
H -1.507 -1.760 0.761

Rotational constants (GHz): 0.673, 0.450, 0.286